## Bonds broken and formed (calculated, gas phase, 298.15 K, bond dissociation enthalpies in kcal/mol, from a machine-learned potential, ±0.6 kcal/mol)

C=Cc1cccc(C(=O)NCO)c1 + ammonia, N -> C=Cc1cccc(N)c1 + O=CNCO; broken C-C in C=Cc1cccc(C(=O)NCO)c1 102.8, N-H in ammonia, N 107.2; formed C-N in C=Cc1cccc(N)c1 104.0, C-H in O=CNCO 95.2; ΔH 210.0 - 199.2 = 10.8 kcal/mol